**Computed enthalpies of homolysis (gas phase, 298.15 K, some bonds left out, ±1.8 kJ/mol)**

ON1CCC(S)C1

| bond | radicals formed | enthalpy of homolysis (kJ/mol) |
| --- | --- | --- |
| N-O | [OH] (hydroxyl radical) + SC1CC[N]C1 | 250.0 |
| C-S | ON1C[CH]CC1 + [SH] (sulfanyl radical) | 303.3 |
| O-H | [O]N1CCC(S)C1 + [H] (hydrogen atom) | 309.1 |
| S-H | ON1CCC([S])C1 + [H] (hydrogen atom) | 363.8 |
| C-H | ON1CC[C](S)C1 + [H] (hydrogen atom) | 386.3 |
| C-H | ON1[CH]C(S)CC1 + [H] (hydrogen atom) | 387.5 |
| C-H | ON1[CH]CC(S)C1 + [H] (hydrogen atom) | 390.8 |
| C-H | ON1C[CH]C(S)C1 + [H] (hydrogen atom) | 405.6 |

SC1CCN(Cl)C1

| bond | radicals formed | enthalpy of homolysis (kJ/mol) |
| --- | --- | --- |
| Cl-N | SC1CC[N]C1 + [Cl] (chlorine atom) | 230.5 |
| C-S | [SH] (sulfanyl radical) + ClN1C[CH]CC1 | 301.1 |
| S-H | [S]C1CCN(Cl)C1 + [H] (hydrogen atom) | 366.1 |
| C-H | S[C]1CCN(Cl)C1 + [H] (hydrogen atom) | 384.9 |
| C-H | SC1[CH]CN(Cl)C1 + [H] (hydrogen atom) | 406.9 |

SC1CCN(S)C1

| bond | radicals formed | enthalpy of homolysis (kJ/mol) |
| --- | --- | --- |
| N-S | SC1CC[N]C1 + [SH] (sulfanyl radical) | 249.0 |
| S-H | [S]N1CCC(S)C1 + [H] (hydrogen atom) | 287.5 |
| C-S | [SH] (sulfanyl radical) + SN1C[CH]CC1 | 301.4 |
| S-H | [S]C1CCN(S)C1 + [H] (hydrogen atom) | 366.0 |
| C-H | SC1[CH]N(S)CC1 + [H] (hydrogen atom) | 381.4 |
| C-H | SC1C[CH]N(S)C1 + [H] (hydrogen atom) | 384.5 |
| C-H | S[C]1CCN(S)C1 + [H] (hydrogen atom) | 385.0 |
| C-H | SC1[CH]CN(S)C1 + [H] (hydrogen atom) | 406.2 |